## Electron affinities of radicals, computed (gas phase, 298.15 K, ±1.9 kJ/mol)

{"radical": "[CH2]S(=O)C(N)C(=O)O", "anion": "[CH2-]S(=O)C(N)C(=O)O", "electron_affinity_kj_per_mol": 249.3}
{"radical": "CS(=O)[C](N)C(=O)O", "anion": "CS(=O)[C-](N)C(=O)O", "electron_affinity_kj_per_mol": 189.9}
{"radical": "O=C([CH]c1ccccc1)Nc1cccc(S)c1", "anion": "O=C([CH-]c1ccccc1)Nc1cccc(S)c1", "electron_affinity_kj_per_mol": 222.9}
{"radical": "O=C(Cc1ccccc1)[N]c1cccc(S)c1", "anion": "O=C(Cc1ccccc1)[N-]c1cccc(S)c1", "electron_affinity_kj_per_mol": 281.0}
{"radical": "O=C(Cc1ccccc1)Nc1cccc([S])c1", "anion": "O=C(Cc1ccccc1)Nc1cccc([S-])c1", "electron_affinity_kj_per_mol": 240.2}
{"radical": "CC(=O)[CH]CC(=O)O", "anion": "CC(=O)[CH-]CC(=O)O", "electron_affinity_kj_per_mol": 273.7}
{"radical": "CC(=O)C[CH]C(=O)O", "anion": "CC(=O)C[CH-]C(=O)O", "electron_affinity_kj_per_mol": 178.9}
{"radical": "CC(=O)CCC([O])=O", "anion": "CC(=O)CCC(=O)[O-]", "electron_affinity_kj_per_mol": 349.3}
{"radical": "[C]#CCOP(=O)(OC)OC", "anion": "[C-]#CCOP(=O)(OC)OC", "electron_affinity_kj_per_mol": 344.8}